**Conformers (calculated, gas phase, atoms numbered as in the SMILES, hydrogens last, from a machine-learned potential, ±0.4 kJ/mol)**

Nc1ccc([C@H]2C[C@@H]2/C=C/[SiH3])cc1:

| conformer | shape | ΔE (kJ/mol) |
| --- | --- | --- |
| 1 | H14-N1-C2-C3 28°; C4-C5-C6-C7 -30°; C7-C8-C9-C10 -82° | 0.0 |
| 2 | H14-N1-C2-C3 -156°; C4-C5-C6-C7 51°; C7-C8-C9-C10 -21° | 0.4 |
| 3 | H14-N1-C2-C3 27°; C4-C5-C6-C7 55°; C7-C8-C9-C10 5° | 0.8 |
| 4 | H14-N1-C2-C3 27°; C4-C5-C6-C7 -141°; C7-C8-C9-C10 -84° | 1.3 |
| 5 | H14-N1-C2-C3 156°; C4-C5-C6-C7 -114°; C7-C8-C9-C10 10° | 1.3 |

Fc1ccc([C@H]2CC[C@H]2Br)cc1:

| conformer | shape | ΔE (kJ/mol) |
| --- | --- | --- |
| 1 | C4-C5-C6-C7 161° | 0.0 |
| 2 | C4-C5-C6-C7 18° | 0.0 |

Fc1ccc([C@H]2CC[C@@H]2Br)cc1:

| conformer | shape | ΔE (kJ/mol) |
| --- | --- | --- |
| 1 | C4-C5-C6-C7 -46° | 0.0 |
| 2 | C4-C5-C6-C7 161° | 11.9 |

C=Cc1cnccc1C(C)(C)CNC[C@H]1CCC[C@H](C(C)C)C1:

| conformer | shape | ΔE (kJ/mol) |
| --- | --- | --- |
| 1 | C1-C2-C3-C4 -41°; C7-C8-C9-C10 6°; C8-C9-C12-N13 51°; C9-C12-N13-C14 176°; C12-N13-C14-C15 -73°; C14 on C15 axial; C20 on C19 equatorial | 0.0 |
| 2 | C1-C2-C3-C4 -47°; C7-C8-C9-C10 -173°; C8-C9-C12-N13 63°; C9-C12-N13-C14 -177°; C12-N13-C14-C15 -175°; C14 on C15 equatorial; C20 on C19 axial | 4.0 |
| 3 | C1-C2-C3-C4 -40°; C7-C8-C9-C10 127°; C8-C9-C12-N13 178°; C9-C12-N13-C14 177°; C12-N13-C14-C15 -70°; C14 on C15 axial; C20 on C19 equatorial | 9.2 |
| 4 | C1-C2-C3-C4 -44°; C7-C8-C9-C10 -111°; C8-C9-C12-N13 -50°; C9-C12-N13-C14 179°; C12-N13-C14-C15 -169° | 16.5 |
| 5 | C1-C2-C3-C4 -41°; C7-C8-C9-C10 9°; C8-C9-C12-N13 180°; C9-C12-N13-C14 170°; C12-N13-C14-C15 -177°; C14 on C15 axial; C20 on C19 equatorial | 16.7 |

NN[C@H]1CCCC[C@@H]1N:

| conformer | shape | ΔE (kJ/mol) |
| --- | --- | --- |
| 1 | H10-N1-N2-C3 32°; N1-N2-C3-C4 75°; C7-C8-N9-H23 -50°; N2 on C3 equatorial; N9 on C8 equatorial; hydrogen bond N2-H···N9 2.30 Å | 0.0 |
| 2 | H10-N1-N2-C3 31°; N1-N2-C3-C4 67°; C7-C8-N9-H23 36°; N2 on C3 equatorial; N9 on C8 equatorial | 4.8 |
| 3 | H10-N1-N2-C3 -153°; N1-N2-C3-C4 -54°; C7-C8-N9-H23 -170°; N2 on C3 equatorial; N9 on C8 equatorial | 6.8 |
| 4 | H10-N1-N2-C3 32°; N1-N2-C3-C4 -55°; C7-C8-N9-H23 -49°; N2 on C3 equatorial; N9 on C8 equatorial | 7.3 |
| 5 | H10-N1-N2-C3 -155°; N1-N2-C3-C4 69°; C7-C8-N9-H23 -71°; N2 on C3 equatorial; N9 on C8 equatorial | 10.8 |

CN(C)C1CCN(C#N)CC1:

| conformer | shape | ΔE (kJ/mol) |
| --- | --- | --- |
| 1 | C1-N2-C4-C5 59° | 0.0 |
| 2 | C1-N2-C4-C5 -54° | 0.3 |
| 3 | C1-N2-C4-C5 71° | 0.5 |
| 4 | C1-N2-C4-C5 -180° | 1.3 |
| 5 | C1-N2-C4-C5 73° | 20.2 |